Computed proton affinities of CS(=O)C(N)C(=O)NCc1ccco1 (isolated molecules, 298.15 K, machine-learned potential, ±2 kJ/mol):

{"ion_formed": "CS(=[OH+])C(N)C(=O)NCc1ccco1", "atom": "O", "proton_affinity_kj_per_mol": 918.9}
{"ion_formed": "CS(=O)C([NH3+])C(=O)NCc1ccco1", "atom": "N", "proton_affinity_kj_per_mol": 906.1}
{"ion_formed": "CS(=O)C(N)C(=[OH+])NCc1ccco1", "atom": "O", "proton_affinity_kj_per_mol": 899.8}